Geometry and vibrations of Cc1nnncc1S(=O)(=O)N[C@@H]1C[C@@H]2CCCC[C@H]21, C12H18N4O2S (calculated, gas phase, Å, at the energy minimum):

Vibrational wavenumbers, cm⁻¹: 26, 42, 46, 75, 101, 119, 145, 166, 196, 207, 230, 248, 278, 297, 306, 322, 334, 348, 414, 428, 446, 456, 466, 509, 515, 560, 569, 595, 616, 680, 733, 784, 789, 801, 832, 843, 874, 895, 909, 939, 953, 954, 970, 983, 1008, 1015, 1050, 1063, 1073, 1076, 1085, 1102, 1128, 1153, 1164, 1175, 1190, 1202, 1221, 1230, 1252, 1262, 1269, 1275, 1291, 1301, 1307, 1335, 1354, 1364, 1373, 1380, 1390, 1404, 1417, 1419, 1432, 1456, 1485, 1488, 1490, 1491, 1498, 1504, 1507, 1563, 1586, 3004, 3019, 3022, 3025, 3030, 3037, 3054, 3070, 3073, 3076, 3078, 3083, 3087, 3128, 3144, 3170, 3211, 3603
Zero-point energy: 799.9 kJ/mol
Entropy at 298.15 K (vibrations below 60 cm^-1 counted as 60): 555.2 J/(mol K)
Rotational constants (GHz): 0.515, 0.310, 0.235

37
Cc1nnncc1S(=O)(=O)N[C@@H]1C[C@@H]2CCCC[C@H]21 C12H18N4O2S
C -1.815 -3.540 0.592
C -0.595 -3.134 -0.163
N 0.515 -3.847 0.086
N 1.656 -3.575 -0.521
N 1.752 -2.619 -1.427
C 0.673 -1.882 -1.707
C -0.538 -2.083 -1.075
S -1.904 -1.020 -1.450
O -1.411 -0.095 -2.416
O -3.049 -1.828 -1.716
N -2.195 -0.300 -0.032
C -1.436 0.823 0.502
C -1.462 2.242 -0.139
C -0.030 2.387 0.423
C 1.184 3.060 -0.169
C 2.390 2.523 0.625
C 2.478 0.988 0.691
C 1.197 0.303 1.201
C 0.091 0.865 0.343
H -2.650 -3.698 -0.087
H -1.599 -4.446 1.148
H -2.102 -2.749 1.285
H 0.797 -1.108 -2.451
H -3.157 -0.411 0.249
H -1.701 0.892 1.558
H -2.230 2.936 0.194
H -1.462 2.161 -1.224
H -0.108 2.667 1.480
H 1.147 4.148 -0.101
H 1.274 2.797 -1.226
H 2.325 2.913 1.645
H 3.318 2.910 0.203
H 2.693 0.600 -0.310
H 3.326 0.708 1.318
H 1.299 -0.782 1.128
H 1.022 0.550 2.252
H 0.308 0.645 -0.707